**Bond lengths and angles of C1CN[C@@H]2SCCC[C@@H]2OC1 (calculated, gas phase, atoms numbered as in the SMILES, hydrogens last)**

bond     length (Å)
C1-C2    1.527
C2-N3    1.471
N3-C4    1.452
C4-S5    1.807
S5-C6    1.807
C6-C7    1.520
C7-C8    1.524
C8-C9    1.517
C9-O10   1.423
O10-C11  1.415
C11-C1   1.547
C9-C4    1.531
C1-H12   1.092
C1-H13   1.091
C2-H14   1.089
C2-H15   1.089
N3-H16   1.011
C4-H17   1.098
C6-H18   1.090
C6-H19   1.089
C7-H20   1.092
C7-H21   1.092
C8-H22   1.092
C8-H23   1.090
C9-H24   1.098
C11-H25  1.095
C11-H26  1.088

angle       value (degrees)
C2-C1-C11   112.1
C1-C2-N3    115.1
C2-N3-C4    115.0
N3-C4-S5    110.6
N3-C4-C9    112.1
S5-C4-C9    110.5
C4-S5-C6    98.9
S5-C6-C7    111.5
C6-C7-C8    111.5
C7-C8-C9    113.3
C8-C9-O10   105.5
C8-C9-C4    113.2
O10-C9-C4   112.3
C9-O10-C11  115.1